# Isomers of C10H14O4 (computed, gas phase, 298.15 K, ±1 kJ/mol)

isomer: enthalpy above the lowest of these (kJ/mol)
C=C[C@H](OC/C=C/OC(C)=O)C(C)=O: 0.7
C=C[C@H](OC/C=C\OC(C)=O)C(C)=O: 0.0